**Computed geometry (gas phase, Å, at the energy minimum)**

COC(=O)/C(=C/c1ccc(F)cc1)C1CC1, C13H13FO2:

29
COC(=O)/C(=C/c1ccc(F)cc1)C1CC1 C13H13FO2
H 0.163 -2.141 0.266
H -1.190 2.341 -2.479
C 0.218 -1.499 -4.403
H -2.073 0.851 -1.914
C -0.181 -1.179 2.723
C -1.276 1.559 -1.741
C 0.535 0.539 4.205
H 0.310 -0.815 -5.238
H -1.499 1.374 0.458
C -0.929 1.869 -0.314
C -0.091 -0.680 4.016
H -0.702 -2.073 -4.474
C 0.962 0.756 1.869
H -0.656 -2.135 2.555
F 0.635 1.029 5.450
H -0.486 -1.219 4.863
C 1.073 1.263 3.157
H -0.608 2.870 -0.069
C 0.098 -0.442 -0.898
C 0.321 -0.465 1.629
H 0.900 1.498 -1.495
O -0.014 -2.558 -2.038
C 0.192 -1.057 0.297
C -0.005 1.020 -1.142
H 1.061 -2.184 -4.371
H 1.392 1.306 1.046
O 0.201 -0.675 -3.234
H 1.571 2.201 3.355
C 0.079 -1.355 -2.082

Rotational constants (GHz): 1.313, 0.246, 0.219

COC(=O)/C=C(/C#N)C1CC1, C8H9NO2:

20
COC(=O)/C=C(/C#N)C1CC1 C8H9NO2
H -0.555 -4.463 -1.814
H 1.228 -1.673 0.906
C 0.634 0.339 0.804
H -1.885 -3.281 -1.647
H -0.291 2.503 2.225
C -0.141 1.466 0.258
O -0.051 -2.795 -0.805
N 2.238 0.948 2.757
C -0.578 2.579 1.187
O -1.005 -0.846 -1.383
C 1.530 0.654 1.888
H 0.276 3.426 -0.681
C 0.502 2.836 0.193
C -0.245 -1.472 -0.683
C 0.602 -0.948 0.407
H -0.579 -2.976 -2.804
H -1.559 2.990 1.005
C -0.824 -3.413 -1.840
H -0.809 1.198 -0.542
H 1.511 2.929 0.568

Rotational constants (GHz): 2.193, 0.610, 0.497

COC(=O)/C=C(/C(C)C)C1CC1, C10H16O2:

28
COC(=O)/C=C(/C(C)C)C1CC1 C10H16O2
H 1.599 -1.674 -2.142
H 0.406 1.983 4.342
H -1.158 1.515 0.369
C 0.220 0.105 -0.377
C -0.362 0.825 0.602
C -0.018 0.765 2.031
O 0.845 0.108 2.565
H 1.649 -2.857 0.728
H -2.007 -1.007 -1.567
H -1.345 2.258 4.555
H -0.678 0.601 4.550
H 3.067 -1.803 -1.081
H 0.189 -2.703 -0.348
O -0.836 1.585 2.728
C -0.591 1.602 4.135
C 1.158 -2.319 -0.068
H -0.604 -1.892 -2.166
C 1.996 -1.685 -1.138
C -1.013 1.543 -2.091
H -1.191 1.630 -3.162
H -0.447 2.415 -1.764
C -1.135 -0.944 -2.218
C -0.261 0.247 -1.808
H 0.633 0.243 -2.435
H -1.484 -0.812 -3.243
C 1.350 -0.819 -0.091
H -1.985 1.560 -1.597
H 2.003 -0.467 0.691

Rotational constants (GHz): 1.339, 0.585, 0.444

COC(=O)/C=C(\C(C)C)C1CC1, C10H16O2:

28
COC(=O)/C=C(\C(C)C)C1CC1 C10H16O2
H -2.397 -1.495 0.898
C -0.689 -1.234 -0.428
H -1.578 -2.325 -2.053
H -2.458 2.183 -1.910
C -1.365 2.633 -0.015
C -1.466 -1.287 -1.741
O 2.981 0.499 1.184
C -0.403 0.182 0.020
H -0.947 -0.750 -2.534
H -0.399 3.035 0.244
C -1.443 -1.976 0.679
H -2.464 -0.859 -1.643
H 4.514 -0.747 0.550
C -1.516 1.149 -0.168
H 0.263 -1.739 -0.566
C 4.184 -0.227 1.445
H 4.024 -0.955 2.237
H 4.914 0.515 1.747
H -1.649 -3.000 0.369
C -1.524 2.044 -1.387
H -0.852 -2.006 1.593
C 1.939 -0.271 0.806
H -0.643 2.011 -2.011
H -2.203 3.169 0.404
C 0.757 0.576 0.573
H 0.880 1.599 0.896
H -2.488 0.752 0.098
O 2.027 -1.474 0.711

Rotational constants (GHz): 1.305, 0.584, 0.450

COC(=O)/C=C(\CCl)C1CC1, C8H11ClO2:

22
COC(=O)/C=C(\CCl)C1CC1 C8H11ClO2
H 2.029 -1.112 1.401
H -4.120 -1.591 1.854
C 0.554 0.588 -0.321
H 0.890 1.054 -2.377
H -3.940 -1.788 0.088
C 2.930 -0.387 -0.485
C 0.205 1.326 -1.578
O -2.377 -0.899 1.125
O -2.361 0.040 -0.911
C -1.770 -0.285 0.092
H 2.382 1.668 0.073
H 2.487 -1.204 -1.036
H -4.294 -0.189 0.761
C 2.632 -0.320 0.987
C -0.337 -0.106 0.403
Cl 0.419 3.092 -1.322
H -0.018 -0.584 1.318
H 3.400 0.055 1.645
C -3.776 -1.128 0.937
H 3.898 -0.063 -0.836
C 1.986 0.661 0.059
H -0.821 1.171 -1.878

Rotational constants (GHz): 1.183, 0.581, 0.422

COC(=O)/C=C(/OC(C)=O)C1CC1, C9H12O4:

25
COC(=O)/C=C(/OC(C)=O)C1CC1 C9H12O4
H -0.084 -1.507 1.459
H -2.710 0.132 1.369
O 3.295 0.498 0.383
C -1.363 0.803 -1.838
H 1.260 1.428 -0.547
C 4.460 -0.084 0.972
H -2.075 2.762 -2.235
O -0.726 0.024 -2.485
H -3.329 1.623 -1.768
H -2.394 -1.374 -0.601
C 1.016 0.569 0.060
H -2.605 1.523 -3.396
C -2.193 -0.801 1.530
C 2.141 -0.111 0.717
O -1.221 0.963 -0.488
C -2.001 -1.695 0.351
H 4.396 -0.045 2.056
C -0.261 0.182 0.158
H 5.293 0.511 0.615
H -1.999 -2.762 0.507
C -2.418 1.735 -2.350
C -0.818 -0.940 0.914
O 2.097 -1.068 1.454
H -2.329 -1.249 2.501
H 4.566 -1.120 0.660

Rotational constants (GHz): 1.245, 0.475, 0.377